# Electron affinities of radicals, computed (isolated molecules, 298.15 K, from a machine-learned potential, ±1.9 kJ/mol)

| radical | anion | electron affinity (kJ/mol) |
| --- | --- | --- |
| C[CH]C(=O)C(C)=O | C[CH-]C(=O)C(C)=O | 202.2 |
| [CH2]C(=O)C(=O)CC | [CH2-]C(=O)C(=O)CC | 221.0 |
| N#C[CH]NC(=S)NCl | N#C[CH-]NC(=S)NCl | 221.0 |
| N#CC[N]C(=S)NCl | N#CC[N-]C(=S)NCl | 372.4 |
| N#CCNC(=S)[N]Cl | N#CCNC(=S)[N-]Cl | 335.9 |
| CC(C)OC(=O)[CH]CF | CC(C)OC(=O)[CH-]CF | 208.8 |